## Computed geometry and vibrations (gas phase, Å, at the energy minimum)

### C#CC[C@H](N)[SiH3], C4H9NSi

15
C4H9NSi
C 2.594 1.508 -0.830
C 1.441 1.157 -0.844
C 0.057 0.689 -0.794
C -0.235 -0.070 0.517
N 0.648 -1.206 0.774
Si -2.009 -0.700 0.598
H 3.605 1.831 -0.837
H -0.130 0.035 -1.649
H -0.618 1.542 -0.890
H -0.102 0.634 1.343
H 1.615 -0.904 0.772
H 0.557 -1.899 0.042
H -2.137 -1.833 -0.346
H -2.946 0.366 0.185
H -2.340 -1.151 1.959

Frequencies (harmonic, cm-1): 79, 122, 146, 203, 277, 315, 334, 372, 469, 620, 641, 644, 654, 772, 855, 880, 940, 954, 960, 963, 1049, 1108, 1130, 1221, 1293, 1353, 1391, 1476, 1666, 2171, 2236, 2243, 2277, 3028, 3041, 3078, 3462, 3479, 3564
Zero-point energy: 73.6 kcal/mol
Entropy at 298.15 K (vibrations below 60 cm^-1 counted as 60): 368.1 J/(mol K)
Rotational constants (GHz): 6.998, 1.427, 1.250

### C=C[C@H](S/C=C/[Si](C)(C)C)B(O)O, C8H17BO2SSi

30
C8H17BO2SSi
C 1.190 0.511 3.059
C 1.942 -0.356 2.382
C 2.628 -0.035 1.096
S 1.948 -1.020 -0.282
C 0.343 -0.330 -0.413
C -0.615 -0.796 -1.226
Si -2.299 -0.015 -1.342
C -3.593 -1.256 -0.818
C -2.360 1.478 -0.221
C -2.622 0.498 -3.110
B 4.207 -0.241 1.102
O 4.847 -0.279 2.297
O 4.933 -0.340 -0.045
H 0.715 0.235 3.988
H 1.045 1.525 2.707
H 2.073 -1.365 2.755
H 2.453 1.017 0.842
H 0.179 0.526 0.234
H -0.382 -1.671 -1.830
H -3.449 -1.555 0.221
H -3.546 -2.156 -1.433
H -4.596 -0.839 -0.915
H -3.347 1.941 -0.266
H -1.627 2.231 -0.515
H -2.169 1.206 0.818
H -2.554 -0.357 -3.784
H -3.620 0.926 -3.216
H -1.898 1.243 -3.442
H 5.795 -0.380 2.189
H 4.380 -0.347 -0.831

Frequencies (harmonic, cm-1): 5, 28, 42, 51, 58, 91, 128, 134, 155, 158, 174, 180, 191, 199, 206, 231, 270, 286, 297, 338, 391, 397, 472, 550, 595, 620, 647, 653, 677, 699, 700, 728, 731, 773, 778, 791, 824, 862, 867, 873, 887, 927, 971, 980, 1012, 1029, 1048, 1137, 1152, 1207, 1248, 1286, 1287, 1294, 1316, 1324, 1377, 1441, 1458, 1458, 1460, 1462, 1470, 1471, 1479, 1593, 1683, 3016, 3026, 3026, 3026, 3106, 3107, 3108, 3110, 3111, 3114, 3114, 3140, 3149, 3166, 3236, 3819, 3850
Zero-point energy: 150.9 kcal/mol
Entropy at 298.15 K (vibrations below 60 cm^-1 counted as 60): 584.0 J/(mol K)
Rotational constants (GHz): 1.233, 0.239, 0.218

### O[C@H](N1CSc2nncnc21)[C@]12CCC[C@@H]1OCC2, C12H16N4O2S

35
C12H16N4O2S
O 1.430 -0.362 1.671
C 0.444 0.279 0.917
N -0.806 -0.496 0.943
C -2.064 0.202 1.173
S -3.379 -1.063 1.257
C -2.192 -2.345 1.226
N -2.460 -3.608 1.329
N -1.399 -4.479 1.261
C -0.205 -3.971 1.095
N 0.149 -2.663 0.969
C -0.872 -1.834 1.042
C 0.954 0.629 -0.500
C 2.128 1.591 -0.328
C 1.420 2.961 -0.053
C -0.064 2.827 -0.525
C 0.029 1.534 -1.300
O -1.088 0.746 -1.638
C -0.493 -0.504 -2.054
C 0.937 -0.582 -1.432
H 1.455 -1.293 1.398
H 0.222 1.203 1.452
H -2.278 0.870 0.342
H -2.022 0.756 2.113
H 0.604 -4.685 1.049
H 2.701 1.638 -1.254
H 2.803 1.308 0.475
H 1.462 3.209 1.007
H 1.925 3.766 -0.582
H -0.750 2.753 0.318
H -0.382 3.667 -1.137
H 0.579 1.767 -2.227
H -0.446 -0.526 -3.144
H -1.150 -1.304 -1.717
H 1.112 -1.534 -0.937
H 1.691 -0.458 -2.208

Frequencies (harmonic, cm-1): 34, 48, 66, 130, 136, 162, 176, 205, 209, 234, 250, 283, 290, 318, 373, 396, 408, 441, 499, 507, 552, 557, 574, 588, 605, 667, 683, 699, 731, 770, 783, 791, 818, 825, 855, 880, 901, 934, 960, 966, 978, 982, 988, 999, 1030, 1059, 1086, 1096, 1122, 1141, 1164, 1175, 1186, 1193, 1206, 1214, 1217, 1249, 1264, 1265, 1274, 1294, 1304, 1317, 1324, 1328, 1334, 1366, 1376, 1384, 1404, 1421, 1442, 1479, 1497, 1503, 1506, 1512, 1520, 1529, 1531, 1592, 1623, 2928, 3032, 3046, 3061, 3065, 3069, 3071, 3076, 3106, 3110, 3126, 3128, 3137, 3141, 3206, 3627
Zero-point energy: 179.7 kcal/mol
Entropy at 298.15 K (vibrations below 60 cm^-1 counted as 60): 519.5 J/(mol K)
Rotational constants (GHz): 0.686, 0.281, 0.250

### O[C@H](N1CSc2nncnc21)[C@@]12CCC[C@H]1OCC2, C12H16N4O2S

35
C12H16N4O2S
O -1.427 1.548 -0.290
C -0.640 0.388 -0.186
N -1.170 -0.374 0.943
C -1.914 0.296 2.009
S -2.517 -1.018 3.125
C -2.255 -2.216 1.880
N -2.642 -3.454 1.935
N -2.311 -4.252 0.873
C -1.635 -3.710 -0.111
N -1.188 -2.432 -0.233
C -1.513 -1.677 0.790
C 0.870 0.667 -0.039
C 1.625 -0.638 -0.276
C 1.572 -0.794 -1.833
C 1.187 0.599 -2.433
C 1.405 1.468 -1.220
O 0.839 2.760 -1.071
C 1.066 3.041 0.334
C 1.179 1.670 1.071
H -0.902 2.190 -0.793
H -0.792 -0.261 -1.051
H -1.279 0.963 2.582
H -2.752 0.858 1.601
H -1.399 -4.373 -0.932
H 1.191 -1.499 0.227
H 2.655 -0.531 0.066
H 2.534 -1.126 -2.217
H 0.835 -1.546 -2.108
H 1.813 0.877 -3.276
H 0.149 0.623 -2.763
H 2.492 1.556 -1.069
H 1.987 3.617 0.427
H 0.231 3.643 0.681
H 2.195 1.518 1.433
H 0.510 1.619 1.925

Frequencies (harmonic, cm-1): 22, 55, 57, 115, 142, 159, 168, 175, 208, 231, 256, 276, 289, 338, 372, 410, 415, 479, 487, 500, 529, 566, 594, 602, 646, 653, 685, 705, 742, 775, 791, 798, 804, 830, 855, 880, 908, 935, 957, 962, 964, 978, 982, 996, 1024, 1052, 1062, 1099, 1123, 1141, 1154, 1168, 1187, 1194, 1207, 1216, 1219, 1252, 1267, 1267, 1279, 1291, 1295, 1312, 1315, 1324, 1336, 1366, 1376, 1396, 1411, 1422, 1439, 1471, 1490, 1494, 1499, 1510, 1526, 1528, 1531, 1580, 1612, 2953, 3058, 3060, 3061, 3073, 3077, 3079, 3080, 3117, 3124, 3127, 3136, 3138, 3153, 3202, 3642
Zero-point energy: 179.9 kcal/mol
Entropy at 298.15 K (vibrations below 60 cm^-1 counted as 60): 522.5 J/(mol K)
Rotational constants (GHz): 0.679, 0.263, 0.211